**Computed vibrations of Cc1ncccc1C[C@@H](NCc1ccccc1)[C@H](O)n1ccnc1, C19H22N4O (isolated molecules, harmonic)**

Vibrational wavenumbers, cm⁻¹: 16, 21, 28, 37, 49, 54, 78, 82, 94, 125, 150, 154, 183, 208, 247, 266, 288, 314, 333, 349, 367, 410, 418, 422, 460, 481, 505, 546, 567, 600, 623, 629, 633, 662, 677, 711, 715, 745, 760, 760, 770, 799, 810, 817, 823, 852, 860, 871, 873, 879, 918, 934, 965, 988, 989, 994, 996, 997, 1007, 1019, 1043, 1048, 1053, 1066, 1088, 1089, 1101, 1110, 1127, 1140, 1146, 1162, 1174, 1184, 1197, 1218, 1242, 1246, 1250, 1268, 1275, 1286, 1300, 1306, 1317, 1337, 1349, 1358, 1364, 1372, 1386, 1403, 1417, 1422, 1467, 1476, 1484, 1489, 1492, 1498, 1504, 1509, 1517, 1525, 1534, 1540, 1620, 1635, 1638, 1656, 2986, 3005, 3035, 3039, 3087, 3101, 3105, 3107, 3157, 3163, 3166, 3173, 3176, 3187, 3197, 3208, 3209, 3244, 3258, 3297, 3517, 3607
Zero-point energy: 1013.1 kJ/mol
Entropy at 298.15 K (vibrations below 60 cm^-1 counted as 60): 639.7 J/(mol K)
Rotational constants (GHz): 0.387, 0.133, 0.116